## Isomers, calculated (isolated molecules, 298.15 K)

### C9H14O3 (±0.9 kJ/mol)

| isomer | enthalpy above the lowest of these (kJ/mol) |
| --- | --- |
| CC(=O)C[C@H]1CC[C@@H]1CC(=O)O | 0.0 |
| CC(=O)C[C@H]1CC[C@H]1CC(=O)O | 15.1 |

### C7H13Br (±0.8 kJ/mol)

| isomer | enthalpy above the lowest of these (kJ/mol) |
| --- | --- |
| C[C@@H]1CC[C@@H](Br)CC1 | 0.0 |
| C[C@@H]1CC[C@H](Br)CC1 | 1.0 |

### C17H32N4O3 (±4 kJ/mol)

| isomer | enthalpy above the lowest of these (kJ/mol) |
| --- | --- |
| CC(C)(C)O/N=C/OC[C@H]1CCCN(C(=O)N[C@H]2CCCNC2)C1 | 0.0 |
| CC(C)(C)[C@]1(CCO)CCO[C@@H]1[C@](C)(CCN)CNc1nnco1 | 68.9 |